Deprotonation enthalpies, computed (isolated molecules, 298.15 K, from a machine-learned potential, ±0.6 kcal/mol)

**CCn1cccc1N**

| ion formed | atom | deprotonation enthalpy (kcal/mol) |
| --- | --- | --- |
| CCn1cccc1[NH-] | N | 368.2 |

**CCn1nc(COc2cnc([N+](=O)[O-])nn2)nc1C(N)=O**

| ion formed | atom | deprotonation enthalpy (kcal/mol) |
| --- | --- | --- |
| CCn1nc(COc2cnc([N+](=O)[O-])nn2)nc1C([NH-])=O | N | 344.6 |

**CCn1nc([Si](C)(C)C)nc1CCCO**

| ion formed | atom | deprotonation enthalpy (kcal/mol) |
| --- | --- | --- |
| CCn1nc([Si](C)(C)C)nc1CCC[O-] | O | 363.5 |